**Calculated effects of one substituent (gas phase, 298.15 K, from a machine-learned potential, ±0.02 eV)**

Deprotonation enthalpy:

substituent: molecule | product | deprotonation enthalpy (eV)
nitro: CC(=N)OC[N+](=O)[O-] | CC(=N)O[CH-][N+](=O)[O-] | 15.263
formyl: CC(=N)OCC=O | CC(=N)O[CH-]C=O | 15.437
acetyl: CC(=N)OCC(C)=O | CC(=N)O[CH-]C(C)=O | 15.581
methylsulfonyl: CC(=N)OCS(C)(=O)=O | CC(=N)O[CH-]S(C)(=O)=O | 15.584
carboxy: CC(=N)OCC(=O)O | CC(=N)O[CH-]C(=O)O | 15.703
cyano: CC(=N)OCC#N | CC(=N)O[CH-]C#N | 15.753
carbamoyl: CC(=N)OCC(N)=O | CC(=N)O[CH-]C(N)=O | 15.951
methylsulfinyl: CC(=N)OCS(C)=O | CC(=N)O[CH-]S(C)=O | 15.968

substituent: molecule | product | deprotonation enthalpy (eV)
nitro: CC(C[N+](=O)[O-])[N+](=O)[O-] | CC([CH-][N+](=O)[O-])[N+](=O)[O-] | 14.731
formyl: CC(CC=O)[N+](=O)[O-] | CC([CH-]C=O)[N+](=O)[O-] | 15.082
methylsulfonyl: CC(CS(C)(=O)=O)[N+](=O)[O-] | CC([CH-]S(C)(=O)=O)[N+](=O)[O-] | 15.120
acetyl: CC(=O)CC(C)[N+](=O)[O-] | CC(=O)[CH-]C(C)[N+](=O)[O-] | 15.227
carboxy: CC(CC(=O)O)[N+](=O)[O-] | CC([CH-]C(=O)O)[N+](=O)[O-] | 15.253
cyano: CC(CC#N)[N+](=O)[O-] | CC([CH-]C#N)[N+](=O)[O-] | 15.290
methoxycarbonyl: COC(=O)CC(C)[N+](=O)[O-] | COC(=O)[CH-]C(C)[N+](=O)[O-] | 15.386
carbamoyl: CC(CC(N)=O)[N+](=O)[O-] | CC([CH-]C(N)=O)[N+](=O)[O-] | 15.517

Proton affinity:

substituent: molecule | product | proton affinity (eV)
fluoro: N=C(CF)B(O)O | [NH2+]=C(CF)B(O)O | 9.602
4-nitrophenyl: N=C(Cc1ccc([N+](=O)[O-])cc1)B(O)O | [NH2+]=C(Cc1ccc([N+](=O)[O-])cc1)B(O)O | 9.637
H: CC(=N)B(O)O | CC(=[NH2+])B(O)O | 9.687
fluoromethyl: N=C(CCF)B(O)O | [NH2+]=C(CCF)B(O)O | 9.715
methylthio: CSCC(=N)B(O)O | CSCC(=[NH2+])B(O)O | 9.803
4-aminophenyl: N=C(Cc1ccc(N)cc1)B(O)O | Nc1ccc(CC(=[NH2+])B(O)O)cc1 | 9.951
trimethylsilyl: C[Si](C)(C)CC(=N)B(O)O | C[Si](C)(C)CC(=[NH2+])B(O)O | 10.085